Vibrations, computed (gas phase, harmonic)

**N#CCc1cccc(Cc2ccc(N)cc2)c1, C15H14N2**

Harmonic vibrations (cm^-1): 5, 12, 21, 45, 115, 135, 181, 209, 239, 272, 282, 335, 347, 362, 398, 415, 433, 438, 490, 510, 528, 607, 636, 644, 652, 705, 721, 761, 785, 805, 830, 837, 860, 891, 901, 915, 944, 957, 968, 972, 989, 998, 1018, 1034, 1093, 1118, 1143, 1170, 1193, 1199, 1204, 1234, 1242, 1251, 1301, 1304, 1316, 1346, 1348, 1358, 1368, 1469, 1471, 1474, 1489, 1527, 1559, 1633, 1640, 1657, 1658, 1676, 2301, 3031, 3056, 3072, 3097, 3158, 3164, 3165, 3174, 3180, 3183, 3189, 3203, 3565, 3666
Zero-point energy: 6.872 eV
Entropy at 298.15 K (vibrations below 60 cm^-1 counted as 60): 514.6 J/(mol K)
Rotational constants (GHz): 0.824, 0.231, 0.198

**N#Cc1ccc(Cc2cccc(C#N)c2)cc1, C15H10N2**

Harmonic vibrations (cm^-1): 10, 14, 44, 102, 126, 137, 148, 208, 247, 275, 337, 384, 406, 417, 444, 461, 480, 545, 548, 559, 572, 632, 657, 701, 709, 728, 759, 811, 828, 855, 859, 913, 920, 939, 957, 977, 991, 1004, 1017, 1041, 1112, 1128, 1174, 1190, 1196, 1200, 1219, 1232, 1264, 1296, 1321, 1336, 1347, 1360, 1444, 1466, 1485, 1522, 1547, 1613, 1631, 1652, 1661, 2281, 2281, 3043, 3088, 3178, 3181, 3183, 3190, 3202, 3209, 3210, 3217
Zero-point energy: 5.605 eV
Entropy at 298.15 K (vibrations below 60 cm^-1 counted as 60): 496.4 J/(mol K)
Rotational constants (GHz): 1.264, 0.193, 0.189

**N#Cc1cccc(CBr)c1, C8H6BrN**

Harmonic vibrations (cm^-1): 24, 82, 140, 147, 236, 325, 383, 451, 460, 541, 559, 588, 664, 704, 730, 815, 882, 917, 939, 943, 1002, 1017, 1108, 1146, 1175, 1191, 1241, 1283, 1318, 1346, 1469, 1493, 1522, 1633, 1655, 2282, 3110, 3179, 3185, 3196, 3204, 3218
Zero-point energy: 3.193 eV
Entropy at 298.15 K (vibrations below 60 cm^-1 counted as 60): 402.7 J/(mol K)
Rotational constants (GHz): 1.911, 0.448, 0.386

**N#Cc1cccc(CC(=O)O)c1, C9H7NO2**

Harmonic vibrations (cm^-1): 9, 33, 85, 137, 143, 233, 297, 384, 427, 459, 463, 496, 559, 580, 601, 640, 701, 715, 788, 817, 890, 919, 931, 947, 969, 1004, 1017, 1110, 1139, 1172, 1192, 1236, 1262, 1315, 1321, 1348, 1388, 1470, 1486, 1522, 1631, 1653, 1820, 2281, 3087, 3150, 3186, 3197, 3203, 3217, 3768
Zero-point energy: 3.868 eV
Entropy at 298.15 K (vibrations below 60 cm^-1 counted as 60): 426.1 J/(mol K)
Rotational constants (GHz): 1.787, 0.555, 0.458

**NC(=O)Cc1cccc(-c2ccccc2)c1, C14H13NO**

Harmonic vibrations (cm^-1): 15, 26, 46, 88, 98, 116, 220, 247, 264, 292, 323, 362, 398, 412, 463, 504, 514, 545, 587, 623, 626, 654, 669, 710, 719, 745, 772, 812, 860, 861, 899, 920, 932, 938, 949, 990, 998, 1007, 1014, 1020, 1046, 1072, 1101, 1102, 1114, 1174, 1187, 1201, 1206, 1216, 1297, 1307, 1324, 1341, 1347, 1359, 1368, 1455, 1468, 1489, 1518, 1542, 1620, 1623, 1636, 1650, 1657, 1763, 3068, 3116, 3170, 3176, 3179, 3182, 3188, 3192, 3199, 3203, 3210, 3604, 3744
Zero-point energy: 6.425 eV
Entropy at 298.15 K (vibrations below 60 cm^-1 counted as 60): 492.4 J/(mol K)
Rotational constants (GHz): 1.116, 0.269, 0.230

**NC(=O)Cc1cccc(-c2cccs2)c1, C12H11NOS**

Harmonic vibrations (cm^-1): 12, 26, 33, 84, 108, 118, 240, 249, 266, 275, 334, 363, 403, 448, 498, 507, 538, 570, 604, 628, 647, 668, 700, 709, 719, 763, 803, 845, 853, 865, 884, 917, 920, 928, 940, 996, 1016, 1035, 1074, 1100, 1102, 1114, 1188, 1203, 1206, 1246, 1292, 1312, 1333, 1347, 1368, 1390, 1464, 1469, 1480, 1520, 1576, 1622, 1632, 1652, 1764, 3067, 3116, 3173, 3177, 3184, 3203, 3212, 3227, 3255, 3604, 3743
Zero-point energy: 5.513 eV
Entropy at 298.15 K (vibrations below 60 cm^-1 counted as 60): 487.7 J/(mol K)
Rotational constants (GHz): 1.115, 0.271, 0.240